## Calculated geometry (isolated molecules, Å, at the energy minimum)

### COc1ncsc1[C@](C)(CO)COc1cccc2cccnc12, C17H18N2O3S

Rotational constants (GHz): 0.507, 0.128, 0.118

41
COc1ncsc1[C@](C)(CO)COc1cccc2cccnc12
H 1.205 -1.295 1.361
C -2.466 3.858 2.899
C -0.851 0.464 1.792
H -0.569 4.969 -0.296
H 0.828 0.935 3.045
C 0.399 -2.149 -3.913
H -2.189 0.045 0.137
C -0.624 -1.273 -3.670
C -0.189 -1.311 -1.298
C 2.276 -3.512 -3.007
O 1.233 -0.844 2.216
C -1.553 -0.581 2.654
H -0.749 0.997 -0.310
N 1.650 -2.565 -0.439
C -1.369 1.852 2.074
H -3.074 4.583 3.416
H 0.687 5.012 0.952
O -0.070 3.125 0.527
C 3.007 -3.896 -1.915
C -0.928 -0.845 -2.357
O -0.406 -1.009 -0.005
C -0.997 3.050 1.506
H -1.343 -0.415 3.710
C 0.674 0.440 2.085
C 1.188 -2.625 -2.836
C 0.290 4.442 0.115
H -2.633 -0.546 2.500
C 2.658 -3.383 -0.647
H -1.192 -1.572 2.396
H 1.187 1.029 1.320
C -1.117 0.180 0.312
H 3.239 -3.656 0.225
H -1.750 -0.164 -2.191
C 0.909 -2.197 -1.519
H 2.518 -3.871 -3.999
H 0.623 -2.478 -4.919
H 3.845 -4.571 -2.007
S -2.568 2.196 3.259
N -1.610 4.176 1.964
H -1.222 -0.900 -4.490
H 1.052 4.307 -0.645

### COc1ncsc1CCCN(C)c1[nH]c(NC(C)=O)nc1C(N)=O, C14H20N6O3S

Rotational constants (GHz): 0.262, 0.176, 0.121

44
COc1ncsc1CCCN(C)c1[nH]c(NC(C)=O)nc1C(N)=O
H 0.861 -3.056 0.899
H 3.909 3.803 -2.555
H -1.171 -0.389 0.909
N 1.582 0.587 3.326
O 2.653 2.028 -0.845
H 0.780 3.356 -3.012
C -0.930 -2.712 -1.505
H 0.483 -3.367 2.584
H -1.639 -2.190 2.414
N 0.451 0.540 -1.390
H 2.437 4.788 -2.608
C -1.449 0.274 -2.433
N -0.628 -1.497 -0.752
N -0.899 1.469 -2.879
H -0.577 -3.575 -0.941
H -1.534 -3.405 1.156
H -2.786 1.424 -4.181
H 3.128 1.444 2.180
O -3.379 -1.108 -2.410
C -0.618 -0.324 -1.512
C 2.426 0.640 2.330
H 1.257 0.434 -0.788
C -1.422 -1.359 0.475
C 0.370 -2.639 1.778
H -0.455 1.087 4.890
C 2.248 2.836 -1.666
C -2.778 -0.162 -2.897
N 1.081 2.661 -2.352
H -1.996 -2.818 -1.713
C 1.065 -1.370 2.159
C 3.012 4.087 -2.008
H -2.492 -1.356 0.238
H 3.321 4.566 -1.083
S 2.337 -0.674 1.241
H 0.706 0.100 5.791
C -1.122 -2.451 1.490
O -0.137 -0.822 4.132
C 0.822 -0.542 3.224
H -4.220 0.431 -4.195
C -0.227 0.079 5.231
H -0.388 -2.684 -2.448
H -1.031 -0.302 5.853
C 0.221 1.579 -2.217
N -3.271 0.587 -3.914

### COc1ncsc1Sc1ccccc1S(N)(=O)=O, C10H10N2O3S3

Rotational constants (GHz): 0.528, 0.240, 0.211

28
COc1ncsc1Sc1ccccc1S(N)(=O)=O
H 0.949 -3.434 -1.721
O 0.472 -2.969 2.123
S 0.870 -0.022 1.804
S -0.120 -2.950 0.828
H -2.854 2.189 -0.840
N -1.545 -2.166 0.960
C 2.055 -1.675 -2.305
C 2.089 0.102 -0.675
C 0.388 1.594 1.381
H -3.657 0.781 -0.095
H 2.410 1.091 -0.377
H 0.150 5.037 0.967
C -3.014 1.635 0.082
H -3.454 2.294 0.826
C 1.313 -0.659 0.196
O -1.781 1.088 0.560
C 0.067 3.963 1.024
H -1.442 -1.233 1.345
N -1.008 3.311 0.655
H -2.053 -2.172 0.087
O -0.390 -4.149 0.106
C 2.452 -0.400 -1.918
C -0.827 1.981 0.859
H 3.056 0.206 -2.579
H 2.345 -2.070 -3.268
C 0.905 -1.936 -0.205
S 1.344 3.006 1.625
C 1.280 -2.443 -1.447

### COc1ncsn1, C3H4N2OS

Rotational constants (GHz): 5.922, 1.755, 1.365

11
COc1ncsn1
C -1.269 0.420 1.541
H -1.559 -0.627 1.582
N 0.388 0.446 -1.631
H -0.416 0.580 2.196
H 1.853 -0.279 -2.951
C 1.386 -0.317 -1.979
C 0.060 0.121 -0.343
O -0.946 0.794 0.201
N 0.724 -0.814 0.298
H -2.097 1.058 1.826
S 1.875 -1.382 -0.739